Bond dissociation enthalpy by substituent (calculated, gas phase, 298.15 K, ±0.4 kcal/mol)

substituent	molecule	product	bond dissociation enthalpy (kcal/mol)
ethyl	CCC(O)CC(=O)CSC	CCC(O)[CH]C(=O)CSC + [H]	93.9
H	CSCC(=O)CCO	CSCC(=O)[CH]CO + [H]	93.7
cyano	CSCC(=O)CC(O)C#N	CSCC(=O)[CH]C(O)C#N + [H]	94.8
nitro	CSCC(=O)CC(O)[N+](=O)[O-]	CSCC(=O)[CH]C(O)[N+](=O)[O-] + [H]	95.2
4-nitrophenyl	CSCC(=O)CC(O)c1ccc([N+](=O)[O-])cc1	CSCC(=O)[CH]C(O)c1ccc([N+](=O)[O-])cc1 + [H]	94.7
silyl	CSCC(=O)CC(O)[SiH3]	CSCC(=O)[CH]C(O)[SiH3] + [H]	92.1

substituent	molecule	product	bond dissociation enthalpy (kcal/mol)
H	CCCSC	CC[CH]SC + [H]	92.8
methyl	CCCSCC	CC[CH]SCC + [H]	92.8
hydroxymethyl	CCCSCCO	CC[CH]SCCO + [H]	92.8
amino	CCCSCN	CC[CH]SCN + [H]	92.5
tert-butyl	CCCSCC(C)(C)C	CC[CH]SCC(C)(C)C + [H]	92.5
oxiranyl	CCCSCC1CO1	CC[CH]SCC1CO1 + [H]	93.9
acetoxy	CCCSCOC(C)=O	CC[CH]SCOC(C)=O + [H]	95.0
carbamoyl	CCCSCC(N)=O	CC[CH]SCC(N)=O + [H]	94.0
acetyl	CCCSCC(C)=O	CC[CH]SCC(C)=O + [H]	94.0
methoxycarbonyl	CCCSCC(=O)OC	CC[CH]SCC(=O)OC + [H]	94.1
carboxy	CCCSCC(=O)O	CC[CH]SCC(=O)O + [H]	94.4
ethyl	CCCSCCC	CC[CH]SCCC + [H]	92.5
isopropyl	CCCSCC(C)C	CC[CH]SCC(C)C + [H]	92.7
fluoro	CCCSCF	CC[CH]SCF + [H]	94.5
mercapto	CCCSCS	CC[CH]SCS + [H]	94.0
nitro	CCCSC[N+](=O)[O-]	CC[CH]SC[N+](=O)[O-] + [H]	95.1
dimethylamino	CCCSCN(C)C	CC[CH]SCN(C)C + [H]	93.5
methoxy	CCCSCOC	CC[CH]SCOC + [H]	93.8
methylsulfonyl	CCCSCS(C)(=O)=O	CC[CH]SCS(C)(=O)=O + [H]	94.7
ethynyl	C#CCSCCC	C#CCS[CH]CC + [H]	94.1

substituent	molecule	product	bond dissociation enthalpy (kcal/mol)
H	CSCCO	[CH2]SC + [CH2]O	80.6
4-(trifluoromethyl)phenyl	CSCC(O)c1ccc(C(F)(F)F)cc1	[CH2]SC + O[CH]c1ccc(C(F)(F)F)cc1	68.6
carboxymethyl	CSCC(O)CC(=O)O	[CH2]SC + O=C(O)C[CH]O	79.4
allyl	C=CCC(O)CSC	C=CC[CH]O + [CH2]SC	79.9
trimethylsilyl	CSCC(O)[Si](C)(C)C	[CH2]SC + C[Si](C)(C)[CH]O	75.7
2-furyl	CSCC(O)c1ccco1	[CH2]SC + O[CH]c1ccco1	67.3
ethyl	CCC(O)CSC	CC[CH]O + [CH2]SC	81.3